## Electron affinities of radicals (computed, gas phase, 298.15 K, from a machine-learned potential, ±0.7 kcal/mol)

radical: anion; electron affinity (kcal/mol)
CC(=O)C1CC(N(C)C)C([N]N)(NNCCc2nnsn2)C1: CC(=O)C1CC(N(C)C)C([N-]N)(NNCCc2nnsn2)C1; 18.6
CC(=O)C1CC(N(C)C)C(N[NH])(NNCCc2nnsn2)C1: CC(=O)C1CC(N(C)C)C(N[NH-])(NNCCc2nnsn2)C1; 19.7
COCSCC[NH]: COCSCC[NH-]; 25.7
CC(=O)C1CC(N(C)C)C(NN)(N[N]CCc2nnsn2)C1: CC(=O)C1CC(N(C)C)C(NN)(N[N-]CCc2nnsn2)C1; 29.7
CC(=O)C1CC(N(C)C)C([N]NCCc2nnsn2)(NN)C1: CC(=O)C1CC(N(C)C)C([N-]NCCc2nnsn2)(NN)C1; 31.2
COc1cccc([N]CSC)c1: COc1cccc([N-]CSC)c1; 46.0
CC(=O)[C]1CC(N(C)C)C(NN)(NNCCc2nnsn2)C1: CC(=O)[C-]1CC(N(C)C)C(NN)(NNCCc2nnsn2)C1; 46.5
[CH2]C(=O)C1CC(N(C)C)C(NN)(NNCCc2nnsn2)C1: [CH2-]C(=O)C1CC(N(C)C)C(NN)(NNCCc2nnsn2)C1; 51.1
CC(=O)[CH]C=C=Cc1ccncc1: CC(=O)[CH-]C=C=Cc1ccncc1; 51.8
[CH2]C(=O)c1cc2cccc(C3CC3)c2[nH]1: [CH2-]C(=O)c1cc2cccc(C3CC3)c2[nH]1; 53.0
[CH2]C(=O)CC=C=Cc1ccncc1: [CH2-]C(=O)CC=C=Cc1ccncc1; 53.1
C=CNC(NO)Sc1cc(NC(=O)[C](N)C#N)c(C)nn1: C=CNC(NO)Sc1cc(NC(=O)[C-](N)C#N)c(C)nn1; 62.8
CC(=O)C1=Cc2cccc(C3CC3)c2[N]1: CC(=O)c1cc2cccc(C3CC3)c2[n-]1; 66.6
C=CNC(NO)Sc1cc([N]C(=O)C(N)C#N)c(C)nn1: C=CNC(NO)Sc1cc([N-]C(=O)C(N)C#N)c(C)nn1; 98.3